Bond lengths and angles (calculated, gas phase, atoms numbered as in the SMILES, hydrogens last)

**CO/C=C(\C)c1cccc([N+](=O)[O-])c1N**

bond     length (Å)
C1-O2    1.418
O2-C3    1.358
C3=C4    1.337
C4-C5    1.503
C4-C6    1.484
C6:C7    1.382
C7:C8    1.399
C8:C9    1.375
C9:C10   1.398
C10-N11  1.453
N11=O12  1.221
N11-O13  1.234
C10:C14  1.408
C14-N15  1.361
C14:C6   1.423
C1-H16   1.085
C1-H17   1.091
C1-H18   1.091
C3-H19   1.085
C5-H20   1.091
C5-H21   1.087
C5-H22   1.090
C7-H23   1.082
C8-H24   1.079
C9-H25   1.078
N15-H26  1.004
N15-H27  1.004

angle        value (degrees)
C1-O2-C3     113.7
O2-C3-C4     122.2
C3-C4-C5     122.7
C3-C4-C6     118.8
C5-C4-C6     118.4
C4-C6-C7     120.8
C4-C6-C14    119.1
C7-C6-C14    120.1
C6-C7-C8     121.8
C7-C8-C9     119.0
C8-C9-C10    120.2
C9-C10-N11   116.4
C9-C10-C14   121.9
N11-C10-C14  121.7

**O=Cc1ccc([N+](=O)[O-])cn1**

bond     length (Å)
O1=C2    1.207
C2-C3    1.492
C3:C4    1.393
C4:C5    1.384
C5:C6    1.385
C6-N7    1.467
N7=O8    1.221
N7-O9    1.221
C6:C10   1.388
C10:N11  1.331
N11:C3   1.337
C2-H12   1.100
C4-H13   1.080
C5-H14   1.079
C10-H15  1.079

angle       value (degrees)
O1-C2-C3    123.0
C2-C3-C4    120.6
C2-C3-N11   115.1
C4-C3-N11   124.3
C3-C4-C5    118.3
C4-C5-C6    117.0
C5-C6-N7    119.4
C5-C6-C10   121.4
N7-C6-C10   119.2
C6-N7-O8    117.3
C6-N7-O9    117.4
O8-N7-O9    125.4
C6-C10-N11  121.4
C10-N11-C3  117.5

**CO[C@@H]1OC[C@@H](CN)[C@H]1N**

bond     length (Å)
C1-O2    1.416
O2-C3    1.399
C3-O4    1.415
O4-C5    1.430
C5-C6    1.521
C6-C7    1.523
C7-N8    1.465
C6-C9    1.537
C9-N10   1.450
C9-C3    1.541
C1-H11   1.094
C1-H12   1.086
C1-H13   1.090
C3-H14   1.094
C5-H15   1.094
C5-H16   1.089
C6-H17   1.090
C7-H18   1.097
C7-H19   1.090
N8-H20   1.012
N8-H21   1.011
C9-H22   1.090
N10-H23  1.013
N10-H24  1.010

angle      value (degrees)
C1-O2-C3   112.5
O2-C3-O4   111.8
O2-C3-C9   108.0
O4-C3-C9   107.5
C3-O4-C5   107.6
O4-C5-C6   104.7
C5-C6-C7   113.1
C5-C6-C9   100.8
C7-C6-C9   113.8
C6-C7-N8   112.1
C6-C9-N10  113.4
C6-C9-C3   103.5
N10-C9-C3  117.0

**COC[C@@]1(C(N)=O)[C@@H](N)SC[C@]2(Cl)O[C@H](Cl)C[C@@]21S(N)(=O)=O**

bond      length (Å)
C1-O2     1.420
O2-C3     1.430
C3-C4     1.544
C4-C5     1.556
C5-N6     1.349
C5=O7     1.220
C4-C8     1.568
C8-N9     1.454
C8-S10    1.809
S10-C11   1.789
C11-C12   1.531
C12-Cl13  1.790
C12-O14   1.407
O14-C15   1.402
C15-Cl16  1.805
C15-C17   1.527
C17-C18   1.553
C18-S19   1.862
S19-N20   1.612
S19=O21   1.428
S19=O22   1.426
C18-C4    1.577
C18-C12   1.566
C1-H23    1.086
C1-H24    1.091
C1-H25    1.093
C3-H26    1.090
C3-H27    1.091
N6-H28    1.006
N6-H29    1.007
C8-H30    1.090
N9-H31    1.014
N9-H32    1.012
C11-H33   1.090
C11-H34   1.087
C15-H35   1.081
C17-H36   1.083
C17-H37   1.086
N20-H38   1.009
N20-H39   1.016

angle      value (degrees)
C1-O2-C3   110.1
O2-C3-C4   115.2
C3-C4-C5   115.1
C3-C4-C8   104.9
C3-C4-C18  114.8
C5-C4-C8   101.6
C5-C4-C18  110.1
C8-C4-C18  109.2
C4-C5-N6   118.1
C4-C5-O7   118.9
N6-C5-O7   122.4
C4-C8-N9   110.8
C4-C8-S10  111.9
N9-C8-S10  107.2

**COC[C@@]1(C(N)=O)[C@@H](N)SC[C@]2(Cl)O[C@H](Cl)C[C@]21S(N)(=O)=O**

bond      length (Å)
C1-O2     1.412
O2-C3     1.414
C3-C4     1.548
C4-C5     1.555
C5-N6     1.331
C5=O7     1.230
C4-C8     1.565
C8-N9     1.452
C8-S10    1.836
S10-C11   1.807
C11-C12   1.506
C12-Cl13  1.859
C12-O14   1.381
O14-C15   1.417
C15-Cl16  1.782
C15-C17   1.541
C17-C18   1.539
C18-S19   1.938
S19-N20   1.617
S19=O21   1.424
S19=O22   1.428
C18-C4    1.576
C18-C12   1.554
C1-H23    1.086
C1-H24    1.093
C1-H25    1.094
C3-H26    1.091
C3-H27    1.091
N6-H28    1.012
N6-H29    1.004
C8-H30    1.082
N9-H31    1.012
N9-H32    1.012
C11-H33   1.087
C11-H34   1.088
C15-H35   1.086
C17-H36   1.079
C17-H37   1.085
N20-H38   1.016
N20-H39   1.012

angle      value (degrees)
C1-O2-C3   110.5
O2-C3-C4   109.5
C3-C4-C5   105.4
C3-C4-C8   109.9
C3-C4-C18  112.4
C5-C4-C8   112.4
C5-C4-C18  106.7
C8-C4-C18  109.9
C4-C5-N6   117.6
C4-C5-O7   119.2
N6-C5-O7   123.2
C4-C8-N9   112.1
C4-C8-S10  114.4
N9-C8-S10  107.5

**O[C@@H](Br)/C=C\Oc1ccccc1**

bond     length (Å)
O1-C2    1.366
C2-Br3   2.024
C2-C4    1.488
C4=C5    1.331
C5-O6    1.372
O6-C7    1.382
C7:C8    1.388
C8:C9    1.392
C9:C10   1.389
C10:C11  1.392
C11:C12  1.388
C12:C7   1.388
O1-H13   0.965
C2-H14   1.082
C4-H15   1.080
C5-H16   1.082
C8-H17   1.081
C9-H18   1.080
C10-H19  1.080
C11-H20  1.080
C12-H21  1.080

angle        value (degrees)
O1-C2-Br3    110.8
O1-C2-C4     116.8
Br3-C2-C4    106.0
C2-C4-C5     125.2
C4-C5-O6     121.6
C5-O6-C7     116.7
O6-C7-C8     121.7
O6-C7-C12    116.8
C8-C7-C12    121.5
C7-C8-C9     118.8
C8-C9-C10    120.5
C9-C10-C11   119.7
C10-C11-C12  120.4
C11-C12-C7   119.0